Tautomeric equilibria, computed (isolated molecules, 298.15 K, ±0.7 kcal/mol)

tautomer A,tautomer B,ΔH (A to B) (kcal/mol),ΔG (A to B) (kcal/mol),B at equilibrium (%)
CC(O)=CN(Cc1ccccc1)C(=O)O,CC(=O)CN(Cc1ccccc1)C(=O)O,-7.3,-8.0,>99
C=C(O)CN(Cc1ccccc1)C(=O)O,CC(=O)CN(Cc1ccccc1)C(=O)O,-9.2,-9.9,>99